# Tautomeric equilibria, calculated (isolated molecules, 298.15 K, ±0.4 kcal/mol)

tautomer A: tautomer B | ΔH (A to B) (kcal/mol) | ΔG (A to B) (kcal/mol) | B at equilibrium (%)
NC=CC=CC=CCl: N=CCC=CC=CCl | 4.9 | 4.6 | <1
C#CCC=CC=CC=O: C#CC=CC=CC=CO | 3.4 | 3.7 | <1
C#CCC=CC=CC=O: C#CC=CC=CCC=O | 1.0 | 0.9 | 17
CC(C)C=CC=CC=O: CC(C)=CC=CCC=O | 2.8 | 2.0 | 3
CC(C)C=CC=CC=O: CC(C)=CC=CC=CO | 5.8 | 5.5 | <1
CCC=CC=CC=O: CC=CC=CCC=O | 3.6 | 3.1 | <1
CCC=CC=CC=O: CC=CC=CC=CO | 6.6 | 6.7 | <1